**Conformers (calculated, gas phase, atoms numbered as in the SMILES, hydrogens last, machine-learned potential, ±0.4 kJ/mol)**

C1CC[C@H]2NCN[C@@H]3COCC[C@@]23OC1:

conformer	shape	ΔE (kJ/mol)
1	differs in other angles	0.0
2	differs in other angles	4.8
3	differs in other angles	11.3
4	differs in other angles	14.8
5	differs in other angles	19.7

C1CC[C@H]2NCNCCC[C@H]2C1:

conformer	shape	ΔE (kJ/mol)
1	N5 on C4 axial; C10 on C11 equatorial	0.0
2	N5 on C4 equatorial; C10 on C11 axial	8.9
3	differs in other angles	23.6
4	differs in other angles	26.6
5	differs in other angles	27.9

C1CC[C@H]2NCNCCC[C@@H]2C1:

conformer	shape	ΔE (kJ/mol)
1	differs in other angles	0.0
2	differs in other angles	0.6
3	differs in other angles	4.3
4	differs in other angles	5.6
5	differs in other angles	8.6

C1CC[C@H]2NCO[C@@H]2NC1:

conformer	shape	ΔE (kJ/mol)
1	differs in other angles	0.0
2	differs in other angles	20.5

C1CC[C@H]2NCO[C@H]2SC1:

conformer	shape	ΔE (kJ/mol)
1	differs in other angles	0.0
2	differs in other angles	7.9
3	differs in other angles	9.7
4	differs in other angles	19.0
5	differs in other angles	21.3

C1CC[C@H]2NCOC[C@H]2C1:

conformer	shape	ΔE (kJ/mol)
1	N5 on C4 equatorial; C8 on C9 axial; C3 on C4 axial; C10 on C9 equatorial	0.0
2	differs in other angles	20.5
3	differs in other angles	20.9
4	differs in other angles	31.5